# Isomers, calculated (gas phase, 298.15 K)

## C10H12F3NO2S (±1.1 kJ/mol)

isomer                                          ΔH relative to the lowest isomer listed (kJ/mol)
C#C[C@@H]1CS[C@@H](NC(C)=O)[C@@H](OC(F)(F)F)C1  0.0
C#C[C@@H]1CS[C@@H](NC(C)=O)[C@H](OC(F)(F)F)C1   1.9
C#C[C@@H]1CS[C@H](NC(C)=O)[C@@H](OC(F)(F)F)C1   3.3
C#C[C@@H]1CS[C@H](NC(C)=O)[C@H](OC(F)(F)F)C1    5.7

## C14H21N5O2 (±4 kJ/mol)

isomer                                                 ΔH relative to the lowest isomer listed (kJ/mol)
O=C(Nc1cn[nH]n1)[C@@]12CC[C@H]3CCNC[C@]31CCOC2         0.0
NCN1C[C@@H](NC(=O)c2ccncc2NO)C[C@@H]2CC[C@@H]21        141.2
CCN([C@@H]1Cc2nnccc2[C@@H](C#N)N1)[C@H](CCO)OC         145.9
CO[C@@H]1C[C@@H]2C[C@H](N(C)c3nnncc3NC(C)=O)[C@@H]2C1  175.1